Conformers (computed, isolated molecules, atoms numbered as in the SMILES, hydrogens last, from a machine-learned potential, ±0.004 eV)

C#CC(=O)CCC(=O)C(N)=O:

| conformer | shape | relative energy (eV) |
| --- | --- | --- |
| 1 | C2-C3-C5-C6 175°; C3-C5-C6-C7 -68°; C5-C6-C7-O8 -10°; C6-C7-C9-N10 -177°; C7-C9-N10-H17 179° | 0.000 |
| 2 | C2-C3-C5-C6 170°; C3-C5-C6-C7 45°; C5-C6-C7-O8 -142°; C6-C7-C9-N10 -172°; C7-C9-N10-H17 -179° | 0.045 |
| 3 | C2-C3-C5-C6 180°; C3-C5-C6-C7 180°; C5-C6-C7-O8 0°; C6-C7-C9-N10 -180°; C7-C9-N10-H17 -180° | 0.052 |
| 4 | C2-C3-C5-C6 -178°; C3-C5-C6-C7 180°; C5-C6-C7-O8 -107°; C6-C7-C9-N10 180°; C7-C9-N10-H17 -179° | 0.073 |

18
C#CC(=O)CCC(=O)C(N)=O conformer 1, 0.000 eV
C -1.08 -0.05 4.20
C -0.78 0.26 3.07
C -0.37 0.60 1.71
O -0.96 1.45 1.07
C 0.83 -0.14 1.19
C 1.12 0.19 -0.26
C 0.05 -0.34 -1.17
O -0.84 -1.09 -0.81
C 0.14 0.10 -2.63
N -0.88 -0.35 -3.38
O 1.06 0.79 -3.02
H -1.37 -0.31 5.18
H 0.65 -1.21 1.33
H 1.68 0.12 1.83
H 2.07 -0.24 -0.58
H 1.20 1.26 -0.42
H -0.93 -0.12 -4.35
H -1.59 -0.91 -2.95

18
C#CC(=O)CCC(=O)C(N)=O conformer 2, 0.045 eV
C 0.70 0.60 -3.86
C 0.35 0.23 -2.77
C -0.07 -0.16 -1.43
O 0.20 -1.26 -0.98
C -0.84 0.87 -0.65
C -1.45 0.31 0.62
C -0.57 -0.59 1.46
O -0.99 -1.57 2.02
C 0.88 -0.15 1.70
N 1.61 -1.09 2.31
O 1.28 0.95 1.36
H 1.01 0.90 -4.83
H -0.13 1.67 -0.43
H -1.61 1.29 -1.30
H -1.75 1.14 1.26
H -2.35 -0.28 0.40
H 2.57 -0.91 2.53
H 1.17 -1.95 2.58

18
C#CC(=O)CCC(=O)C(N)=O conformer 3, 0.052 eV
C -4.14 -1.72 1.24
C -2.94 -1.67 1.12
C -1.49 -1.58 0.96
O -0.76 -2.46 1.36
C -1.00 -0.34 0.26
C 0.51 -0.32 0.13
C 0.99 0.92 -0.56
O 0.28 1.81 -0.97
C 2.52 1.02 -0.75
N 2.89 2.16 -1.37
O 3.26 0.15 -0.35
H -5.19 -1.78 1.36
H -1.49 -0.28 -0.71
H -1.37 0.53 0.82
H 1.00 -0.38 1.10
H 0.88 -1.19 -0.41
H 3.86 2.32 -1.55
H 2.19 2.81 -1.66

18
C#CC(=O)CCC(=O)C(N)=O conformer 4, 0.073 eV
C -1.33 4.11 -0.28
C -1.08 3.11 0.34
C -0.78 1.87 1.05
O -0.76 1.82 2.26
C -0.49 0.68 0.17
C -0.24 -0.58 0.98
C 0.03 -1.74 0.08
O -0.75 -2.65 -0.12
C 1.39 -1.75 -0.64
N 1.56 -2.83 -1.42
O 2.19 -0.85 -0.48
H -1.55 5.00 -0.82
H -1.34 0.56 -0.51
H 0.37 0.93 -0.45
H -1.10 -0.82 1.60
H 0.62 -0.41 1.63
H 2.42 -2.94 -1.93
H 0.83 -3.52 -1.47

C#CC(=O)CCC(=O)C1CC1:

| conformer | shape | relative energy (eV) |
| --- | --- | --- |
| 1 | C2-C3-C5-C6 171°; C3-C5-C6-C7 -70°; C5-C6-C7-O8 -10°; C6-C7-C9-C10 147° | 0.000 |
| 2 | C2-C3-C5-C6 -180°; C3-C5-C6-C7 180°; C5-C6-C7-O8 0°; C6-C7-C9-C10 -147° | 0.025 |